# Tautomers (calculated, gas phase, 298.15 K, machine-learned potential, ±0.5 kcal/mol)

tautomer A,tautomer B,ΔH (A to B) (kcal/mol),ΔG (A to B) (kcal/mol),B at equilibrium (%)
C#CCc1ccnc([N+](=O)[O-])n1,C#CC=C1C=CN=C([N+](=O)[O-])N1,7.8,8.1,<1
C#CCc1ccnc([N+](=O)[O-])n1,C#CC=C1C=CNC([N+](=O)[O-])=N1,9.9,9.9,<1
C#CCc1nccc(C(N)=O)n1,C#CCc1nccc(C(=N)O)n1,11.7,12.2,<1
C#CCc1nccc(C(N)=O)n1,C#CC=C1N=C(C(=N)O)C=CN1,22.5,23.0,<1
C#CCc1nccc(C(N)=O)n1,C#CC=C1N=C(C(N)=O)C=CN1,11.6,11.6,<1
C#CCc1nccc(C(N)=O)n1,C#CC=C1N=CC=C(C(=N)O)N1,28.2,28.4,<1
C#Cc1nccc(S)n1,C#Cc1nccc(=S)[nH]1,0.2,0.5,29
C#Cc1nccc(S)n1,C#Cc1nc(=S)cc[nH]1,10.4,10.3,<1
C=C(C)c1ccnc(CC)n1,C=C(C)C1=NC(=CC)NC=C1,22.3,21.6,<1
C=C(C)c1ccnc(CC)n1,C=C(C)C1=CC=NC(=CC)N1,22.8,22.2,<1
C=C(C)c1nccc(CC)n1,C=C(C)C1=NC(=CC)C=CN1,18.0,17.6,<1
C=C(C)c1nccc(CC)n1,C=C(C)C1=NC=CC(=CC)N1,17.0,16.6,<1
C=CCc1ccnc(C(=O)OC)n1,C=CC=C1C=CN=C(C(=O)OC)N1,6.4,6.6,<1
C=CCc1ccnc(C(=O)OC)n1,C=CC=C1C=CNC(C(=O)OC)=N1,6.6,6.6,<1
C=CCc1ccnc(C(=O)OC)n1,CC=Cc1ccnc(C(=O)OC)n1,-5.7,-5.8,>99